**Calculated conformers of COc1cccc(/C=C/CCl)c1 (gas phase, atoms numbered as in the SMILES, hydrogens last, machine-learned potential, ±0.004 eV)**

conformer	shape	ΔE (eV)
1	C1-O2-C3-C4 179°; C6-C7-C8-C9 171°; C8-C9-C10-Cl11 -117°	0.000
2	C1-O2-C3-C4 1°; C6-C7-C8-C9 -6°; C8-C9-C10-Cl11 -116°	0.007
3	C1-O2-C3-C4 -1°; C6-C7-C8-C9 167°; C8-C9-C10-Cl11 -117°	0.013
4	C1-O2-C3-C4 0°; C6-C7-C8-C9 -168°; C8-C9-C10-Cl11 -118°	0.013